Conformers, computed (gas phase, atoms numbered as in the SMILES, hydrogens last, ±0.004 eV)

CCc1cnc2ccc(C(=O)Nc3cn[nH]c3)cc2c1F

conformer: shape, energy above the lowest (eV)
- 1: C1-C2-C3-C4 98°; C8-C9-C10-O11 25°; C9-C10-N12-C13 -179°; C10-N12-C13-C14 -178°, 0.000
- 2: C1-C2-C3-C4 97°; C8-C9-C10-O11 157°; C9-C10-N12-C13 -178°; C10-N12-C13-C14 177°, 0.017
- 3: C1-C2-C3-C4 -2°; C8-C9-C10-O11 156°; C9-C10-N12-C13 -178°; C10-N12-C13-C14 177°, 0.064
- 4: C1-C2-C3-C4 -101°; C8-C9-C10-O11 24°; C9-C10-N12-C13 -180°; C10-N12-C13-C14 4°, 0.094

C=C[C@@H](OC(C)=O)[S@](C)=O

- 1: C1-C2-C3-O4 2°; C2-C3-O4-C5 -139°; C3-O4-C5-C6 -165°; C2-C3-S8-C9 -61°, 0.000
- 2: C1-C2-C3-O4 129°; C2-C3-O4-C5 -159°; C3-O4-C5-C6 -178°; C2-C3-S8-C9 78°, 0.003
- 3: C1-C2-C3-O4 3°; C2-C3-O4-C5 -131°; C3-O4-C5-C6 178°; C2-C3-S8-C9 169°, 0.029
- 4: C1-C2-C3-O4 122°; C2-C3-O4-C5 -97°; C3-O4-C5-C6 177°; C2-C3-S8-C9 70°, 0.040
- 5: C1-C2-C3-O4 3°; C2-C3-O4-C5 -169°; C3-O4-C5-C6 -179°; C2-C3-S8-C9 110°, 0.062